Tautomeric equilibria, computed (isolated molecules, 298.15 K, from a machine-learned potential, ±0.016 eV):

| tautomer A | tautomer B | ΔH (A to B) (eV) | ΔG (A to B) (eV) |
| --- | --- | --- | --- |
| C=CC(=C)NC(C)=O | C=CC(C)=NC(=C)O | 0.809 | 0.845 |
| C=CC(=C)NC(C)=O | C=CC(=C)NC(=C)O | 1.021 | 1.049 |
| C=CC(=C)NC(C)=O | C=CC(=C)N=C(C)O | 0.405 | 0.432 |
| C=CC(=C)NC(C)=O | C=CC(C)=NC(C)=O | 0.090 | 0.077 |
| C=C(CC)COC=CS | C=C(CC)COCC=S | 0.268 | 0.247 |
| C=C(N)COC=CO | CC(=N)COCC=O | -0.313 | -0.323 |
| C=C(N)COC=CO | CC(=N)COC=CO | -0.118 | -0.133 |
| C=C(N)COC=CO | C=C(N)COCC=O | -0.195 | -0.179 |
| C=C(N)COC=CO | CC(N)=COCC=O | -0.299 | -0.300 |
| C=C(S)COC=CCN | CC(S)=COC=CCN | -0.139 | -0.187 |
| C=C(S)COC=CCN | CC(=S)COC=CCN | -0.112 | -0.116 |